## Computed heats of reaction (gas phase, 298.15 K, ±0.7 kcal/mol)

reaction: reaction enthalpy (kcal/mol)
- CC(C)(CCO)C(=O)O + methanol (CO) → COC(=O)C(C)(C)CCO + water (O): -5.1
- CCN(C)C + Cc1cccc(Cl)c1 → CN(C)CCc1cccc(Cl)c1 + methane (C): -2.9
- CS(=O)C(Cl)C(CO)c1ccc(C(F)(F)F)cc1 + hydrogen chloride (Cl) → CS(=O)CC(CO)c1ccc(C(F)(F)F)cc1 + chlorine (ClCl): 25.1
- Fc1cc(Cl)c(-c2ccncc2)s1 + hydrogen chloride (Cl) → Fc1ccc(-c2ccncc2)s1 + chlorine (ClCl): 26.3
- CCCO[N+](=O)[O-] + chloromethane (CCl) → O=[N+]([O-])OCCCCl + methane (C): -4.2
- ClCOCC1=NCCO1 + hydrogen chloride (Cl) → COCC1=NCCO1 + chlorine (ClCl): 32.7